Relaxed molecules: calculated positions (Å); atoms in the order of the SMILES, hydrogens last

atom x y z
C1 0.376 3.718 2.740
O2 -0.325 3.348 1.578
C3 -1.567 2.754 1.894
C4 -2.144 2.199 0.616
C5 -1.381 0.972 0.135
O6 -0.808 0.255 0.936
C7 -1.458 0.724 -1.307
C8 -0.875 -0.291 -1.979
O9 -1.226 -0.436 -3.286
C10 0.098 -1.275 -1.483
C11 1.214 -0.891 -0.738
C12 2.143 -1.828 -0.325
C13 1.975 -3.183 -0.630
N14 2.934 -4.116 -0.249
C15 0.862 -3.572 -1.377
C16 -0.057 -2.626 -1.803
H17 -0.192 4.444 3.332
H18 0.588 2.846 3.365
H19 1.312 4.173 2.426
H20 -2.238 3.502 2.332
H21 -1.424 1.945 2.615
H22 -2.151 2.968 -0.156
H23 -3.182 1.893 0.779
H24 -2.089 1.384 -1.887
H25 -0.618 -1.062 -3.691
H26 1.349 0.149 -0.480
H27 3.008 -1.515 0.244
H28 2.600 -5.061 -0.175
H29 3.485 -3.849 0.550
H30 0.716 -4.617 -1.620
H31 -0.928 -2.949 -2.361

Bonds of each atom but hydrogen, with their lengths:
C1: O2 1.407, H17 1.096, H18 1.094, H19 1.087
O2: C1 1.407, C3 1.413
C3: O2 1.413, C4 1.508, H20 1.096, H21 1.093
C4: C3 1.508, C5 1.523, H22 1.090, H23 1.094
C5: C4 1.523, O6 1.218, C7 1.465
O6: C5 1.218
C7: C5 1.465, C8 1.350, H24 1.082
C8: C7 1.350, O9 1.361, C10 1.470
O9: C8 1.361, H25 0.962
C10: C8 1.470, C11 1.396, C16 1.397
C11: C10 1.396, C12 1.383, H26 1.080
C12: C11 1.383, C13 1.399, H27 1.082
C13: C12 1.399, N14 1.391, C15 1.396
N14: C13 1.391, H28 1.005, H29 1.007
C15: C13 1.396, C16 1.386, H30 1.083
C16: C10 1.397, C15 1.386, H31 1.084

Double bonds: C5=O6, C7=C8
Aromatic bonds: C10:C11, C10:C16, C11:C12, C12:C13, C13:C15, C15:C16

SMILES: COCCC(=O)/C=C(/O)c1ccc(N)cc1

atom x y z
C1 -0.450 1.557 -1.276
C2 -0.518 1.366 -2.593
C3 -1.099 0.175 -3.296
C4 -1.658 -0.894 -2.373
C5 -0.579 -1.657 -1.650
O6 0.553 -1.781 -2.057
C7 -0.990 -2.380 -0.358
O8 -2.148 -2.696 -0.197
C9 0.108 -2.616 0.647
C10 0.487 -1.274 1.229
C11 -0.370 -0.639 2.130
C12 -0.068 0.625 2.621
C13 1.093 1.289 2.228
C14 1.429 2.647 2.776
C15 1.941 0.652 1.323
C16 1.643 -0.610 0.826
H17 -0.818 0.838 -0.555
H18 -0.003 2.454 -0.871
H19 -0.117 2.134 -3.246
H20 -0.328 -0.268 -3.929
H21 -1.888 0.516 -3.968
H22 -2.358 -0.486 -1.644
H23 -2.227 -1.635 -2.943
H24 -0.272 -3.291 1.411
H25 0.966 -3.060 0.146
H26 -1.281 -1.135 2.439
H27 -0.746 1.103 3.316
H28 0.528 3.197 3.042
H29 2.042 2.561 3.674
H30 1.989 3.235 2.050
H31 2.842 1.155 0.994
H32 2.298 -1.076 0.103

Bonds of each atom but hydrogen, with their lengths:
C1: C2 1.333, H17 1.083, H18 1.081
C2: C1 1.333, C3 1.500, H19 1.085
C3: C2 1.500, C4 1.519, H20 1.092, H21 1.091
C4: C3 1.519, C5 1.506, H22 1.090, H23 1.094
C5: C4 1.506, O6 1.209, C7 1.537
O6: C5 1.209
C7: C5 1.537, O8 1.211, C9 1.507
O8: C7 1.211
C9: C7 1.507, C10 1.511, H24 1.088, H25 1.088
C10: C9 1.511, C11 1.396, C16 1.393
C11: C10 1.396, C12 1.389, H26 1.082
C12: C11 1.389, C13 1.394, H27 1.082
C13: C12 1.394, C14 1.502, C15 1.394
C14: C13 1.502, H28 1.089, H29 1.091, H30 1.089
C15: C13 1.394, C16 1.389, H31 1.083
C16: C10 1.393, C15 1.389, H32 1.081

Double bonds: C1=C2, C5=O6, C7=O8
Aromatic bonds: C10:C11, C10:C16, C11:C12, C12:C13, C13:C15, C15:C16

SMILES: C=CCCC(=O)C(=O)Cc1ccc(C)cc1

atom x y z
C1 -3.304 1.605 0.248
C2 -1.919 1.254 -0.052
C3 -0.779 0.964 -0.317
C4 0.605 0.599 -0.605
C5 1.005 -0.735 0.040
N6 0.851 -0.651 1.458
O7 0.216 -1.801 -0.474
C8 2.469 -1.029 -0.239
F9 2.631 -1.268 -1.601
H10 -3.652 2.395 -0.414
H11 -3.401 1.956 1.274
H12 -3.954 0.742 0.120
H13 0.757 0.520 -1.682
H14 1.275 1.376 -0.235
H15 -0.071 -0.291 1.676
H16 0.920 -1.576 1.862
H17 0.473 -1.945 -1.390
H18 3.099 -0.187 0.037
H19 2.776 -1.927 0.295

Bonds of each atom but hydrogen, with their lengths:
C1: C2 1.460, H10 1.088, H11 1.089, H12 1.088
C2: C1 1.460, C3 1.206
C3: C2 1.206, C4 1.460
C4: C3 1.460, C5 1.535, H13 1.091, H14 1.091
C5: C4 1.535, N6 1.429, O7 1.422, C8 1.519
N6: C5 1.429, H15 1.014, H16 1.012
O7: C5 1.422, H17 0.962
C8: C5 1.519, F9 1.392, H18 1.087, H19 1.089
F9: C8 1.392

Triple bond: C2#C3

SMILES: CC#CC[C@@](N)(O)CF

atom x y z
C1 -2.817 2.991 -0.115
C2 -1.839 1.849 -0.099
O3 -0.665 1.985 -0.360
C4 -2.394 0.497 0.305
O5 -1.468 -0.536 0.224
Si6 0.028 -0.554 0.926
C7 1.432 -0.445 -0.277
C8 2.768 -0.955 0.344
C9 2.533 -2.317 -0.343
C10 1.503 -1.639 -1.274
H11 -3.106 3.229 0.910
H12 -3.723 2.721 -0.655
H13 -2.356 3.864 -0.568
H14 -3.237 0.265 -0.349
H15 -2.801 0.602 1.320
H16 0.119 -1.873 1.596
H17 0.096 0.497 1.967
H18 1.460 0.547 -0.723
H19 2.862 -0.957 1.431
H20 3.624 -0.428 -0.074
H21 3.390 -2.797 -0.810
H22 2.056 -3.025 0.331
H23 1.952 -1.335 -2.218
H24 0.584 -2.183 -1.486

Bonds of each atom but hydrogen, with their lengths:
C1: C2 1.504, H11 1.091, H12 1.089, H13 1.086
C2: C1 1.504, O3 1.210, C4 1.516
O3: C2 1.210
C4: C2 1.516, O5 1.390, H14 1.092, H15 1.099
O5: C4 1.390, Si6 1.653
Si6: O5 1.653, C7 1.852, H16 1.482, H17 1.481
C7: Si6 1.852, C8 1.559, C10 1.557, H18 1.088
C8: C7 1.559, C9 1.543, H19 1.091, H20 1.089
C9: C8 1.543, C10 1.545, H21 1.088, H22 1.088
C10: C7 1.557, C9 1.545, H23 1.089, H24 1.089

Double bond: C2=O3

SMILES: CC(=O)CO[SiH2]C1CCC1

atom x y z
F1 -3.073 -2.164 -0.561
C2 -2.043 -2.654 0.232
C3 -0.812 -1.839 0.015
N4 0.138 -1.881 1.140
C5 -0.563 -0.625 0.815
C6 0.199 0.515 0.233
C7 -0.198 1.094 -0.972
C8 0.505 2.171 -1.500
C9 1.613 2.678 -0.828
C10 2.013 2.105 0.374
C11 1.308 1.030 0.903
H12 -1.884 -3.697 -0.044
H13 -2.352 -2.598 1.274
H14 -0.404 -1.854 -0.988
H15 1.082 -1.829 0.772
H16 -1.308 -0.362 1.558
H17 -1.060 0.698 -1.492
H18 0.191 2.613 -2.434
H19 2.160 3.514 -1.240
H20 2.873 2.496 0.901
H21 1.616 0.586 1.841

Bonds of each atom but hydrogen, with their lengths:
F1: C2 1.389
C2: F1 1.389, C3 1.492, H12 1.091, H13 1.088
C3: C2 1.492, N4 1.473, C5 1.475, H14 1.083
N4: C3 1.473, C5 1.475, H15 1.015
C5: C3 1.475, N4 1.475, C6 1.490, H16 1.085
C6: C5 1.490, C7 1.395, C11 1.394
C7: C6 1.395, C8 1.390, H17 1.082
C8: C7 1.390, C9 1.392, H18 1.080
C9: C8 1.392, C10 1.390, H19 1.081
C10: C9 1.390, C11 1.390, H20 1.082
C11: C6 1.394, C10 1.390, H21 1.083

Aromatic bonds: C6:C7, C6:C11, C7:C8, C8:C9, C9:C10, C10:C11

SMILES: FC[C@@H]1N[C@H]1c1ccccc1

atom x y z
C1 -0.355 2.125 -1.631
N2 -0.377 2.309 -0.191
C3 -0.172 1.322 0.587
C4 -0.168 1.619 2.059
Cl5 -1.521 0.767 2.865
C6 0.054 -0.097 0.191
C7 1.244 -0.742 0.529
C8 1.462 -2.067 0.174
C9 0.462 -2.739 -0.507
F10 0.660 -4.021 -0.845
C11 -0.737 -2.137 -0.843
C12 -0.932 -0.808 -0.492
H13 0.070 1.176 -1.961
H14 -1.377 2.203 -2.005
H15 0.209 2.947 -2.066
H16 -0.302 2.683 2.216
H17 0.741 1.269 2.542
H18 2.015 -0.205 1.065
H19 2.381 -2.577 0.417
H20 -1.493 -2.705 -1.364
H21 -1.866 -0.321 -0.738

Bonds of each atom but hydrogen, with their lengths:
C1: N2 1.452, H13 1.091, H14 1.091, H15 1.088
N2: C1 1.452, C3 1.273
C3: N2 1.273, C4 1.502, C6 1.490
C4: C3 1.502, Cl5 1.791, H16 1.084, H17 1.087
Cl5: C4 1.791
C6: C3 1.490, C7 1.395, C12 1.394
C7: C6 1.395, C8 1.389, H18 1.082
C8: C7 1.389, C9 1.384, H19 1.079
C9: C8 1.384, F10 1.341, C11 1.383
F10: C9 1.341
C11: C9 1.383, C12 1.388, H20 1.080
C12: C6 1.394, C11 1.388, H21 1.082

Double bond: N2=C3
Aromatic bonds: C6:C7, C6:C12, C7:C8, C8:C9, C9:C11, C11:C12

SMILES: C/N=C(/CCl)c1ccc(F)cc1

atom x y z
C1 3.583 1.216 -0.100
C2 2.323 0.611 -0.673
C3 2.391 -0.890 -0.836
N4 1.142 -1.382 -1.402
O5 1.219 0.839 0.238
C6 0.506 1.958 0.059
O7 0.781 2.831 -0.722
C8 -0.708 1.956 0.964
C9 -1.536 0.717 0.749
C10 -1.538 -0.318 1.682
C11 -2.265 -1.478 1.453
C12 -2.999 -1.609 0.274
C13 -3.751 -2.807 0.032
N14 -4.357 -3.775 -0.162
C15 -3.006 -0.579 -0.668
C16 -2.277 0.575 -0.425
H17 3.814 0.772 0.867
H18 3.464 2.290 0.023
H19 4.421 1.039 -0.773
H20 2.063 1.073 -1.623
H21 2.650 -1.335 0.133
H22 3.202 -1.115 -1.530
H23 1.208 -2.368 -1.611
H24 0.394 -1.271 -0.727
H25 -0.364 2.003 1.998
H26 -1.276 2.857 0.745
H27 -0.963 -0.217 2.592
H28 -2.269 -2.277 2.179
H29 -3.578 -0.689 -1.578
H30 -2.276 1.372 -1.158

Bonds of each atom but hydrogen, with their lengths:
C1: C2 1.511, H17 1.089, H18 1.088, H19 1.089
C2: C1 1.511, C3 1.511, O5 1.449, H20 1.088
C3: C2 1.511, N4 1.457, H21 1.097, H22 1.091
N4: C3 1.457, H23 1.010, H24 1.014
O5: C2 1.449, C6 1.339
C6: O5 1.339, O7 1.203, C8 1.514
O7: C6 1.203
C8: C6 1.514, C9 1.506, H25 1.091, H26 1.087
C9: C8 1.506, C10 1.393, C16 1.396
C10: C9 1.393, C11 1.388, H27 1.081
C11: C10 1.388, C12 1.395, H28 1.080
C12: C11 1.395, C13 1.435, C15 1.396
C13: C12 1.435, N14 1.158
N14: C13 1.158
C15: C12 1.396, C16 1.386, H29 1.080
C16: C9 1.396, C15 1.386, H30 1.083

Double bond: C6=O7
Triple bond: C13#N14
Aromatic bonds: C9:C10, C9:C16, C10:C11, C11:C12, C12:C15, C15:C16

SMILES: C[C@@H](CN)OC(=O)Cc1ccc(C#N)cc1